# Molecules in contact, calculated (gas phase, best geometry found, against the relaxed molecules far apart, ±0.004 eV)

| pair | binding energy (eV) |
| --- | --- |
| methylammonium (C[NH3+]) with thiophene (c1ccsc1) | 0.727 |

17
C[NH3+] and c1ccsc1, binding energy 0.727 eV
C -1.089 -1.310 1.546
N -0.234 -1.448 0.332
H -1.566 -0.338 1.508
H -0.456 -1.385 2.423
H -1.831 -2.100 1.545
H -0.783 -1.383 -0.524
H 0.265 -2.335 0.319
H 0.459 -0.684 0.270
C 1.166 1.419 -0.036
C -0.181 1.710 -0.397
C -0.523 1.169 -1.607
S 0.788 0.324 -2.319
C 1.808 0.663 -0.985
H 1.649 1.781 0.859
H -0.850 2.318 0.193
H -1.456 1.264 -2.138
H 2.834 0.336 -0.991